Computed bond strengths (gas phase, 298.15 K, ±0.4 kcal/mol)

CC(=N)OCC=O

bond: radicals formed, bond dissociation enthalpy (kcal/mol)
C-C: [CH3] + N=[C]OCC=O, 96.7
C-O: C[C]=N + [O]CC=O, 98.6
C-O: CC(=N)[O] + [CH2]C=O, 71.4
C-C: [CH2]OC(C)=N + [CH]=O, 81.3
C-H: [CH2]C(=N)OCC=O + [H], 96.3
N-H: CC(=[N])OCC=O + [H], 99.6
C-H: CC(=N)O[CH]C=O + [H], 88.1
C-H: CC(=N)OC[C]=O + [H], 89.4

CC(=N)OCCC#N

C-C: [CH3] + N#CCCO[C]=N, 96.6
C-O: C[C]=N + N#CCC[O], 98.9
C-O: CC(=N)[O] + [CH2]CC#N, 81.1
C-C: [CH2]OC(C)=N + [CH2]C#N, 82.7
C-C: [CH2]COC(C)=N + [C]#N, 121.3
C-H: [CH2]C(=N)OCCC#N + [H], 96.5
N-H: CC(=[N])OCCC#N + [H], 99.3
C-H: CC(=N)O[CH]CC#N + [H], 99.1
C-H: CC(=N)OC[CH]C#N + [H], 94.4

CC(=N)OCCC(C)=O

C-C: [CH3] + CC(=O)CCO[C]=N, 95.2
C-O: C[C]=N + CC(=O)CC[O], 98.2
C-O: CC(=N)[O] + [CH2]CC(C)=O, 79.9
C-C: [CH2]OC(C)=N + [CH2]C(C)=O, 83.6
C-C: [CH2]COC(C)=N + C[C]=O, 84.0
C-C: CC(=N)OCC[C]=O + [CH3], 84.8
C-H: [CH2]C(=N)OCCC(C)=O + [H], 96.3
N-H: CC(=[N])OCCC(C)=O + [H], 98.3
C-H: CC(=N)O[CH]CC(C)=O + [H], 98.5
C-H: CC(=N)OC[CH]C(C)=O + [H], 93.4
C-H: [CH2]C(=O)CCOC(C)=N + [H], 96.5

CC(=N)OCCCO

C-C: [CH3] + N=[C]OCCCO, 93.2
C-O: C[C]=N + [O]CCCO, 98.3
C-O: CC(=N)[O] + [CH2]CCO, 81.5
C-C: [CH2]OC(C)=N + [CH2]CO, 90.5
C-C: [CH2]COC(C)=N + [CH2]O, 88.2
C-O: [CH2]CCOC(C)=N + [OH], 95.4
C-H: [CH2]C(=N)OCCCO + [H], 93.7
N-H: CC(=[N])OCCCO + [H], 97.1
C-H: CC(=N)O[CH]CCO + [H], 96.7
C-H: CC(=N)OC[CH]CO + [H], 97.9
C-H: CC(=N)OCC[CH]O + [H], 94.8
O-H: CC(=N)OCCC[O] + [H], 105.6

CC(=N)OCCN

C-C: [CH3] + N=[C]OCCN, 94.2
C-O: C[C]=N + NCC[O], 97.2
C-O: CC(=N)[O] + [CH2]CN, 80.4
C-C: [CH2]OC(C)=N + [CH2]N, 81.9
C-N: [CH2]COC(C)=N + [NH2], 86.1
C-H: [CH2]C(=N)OCCN + [H], 95.5
N-H: CC(=[N])OCCN + [H], 97.4
C-H: CC(=N)O[CH]CN + [H], 98.3
C-H: CC(=N)OC[CH]N + [H], 88.6
N-H: CC(=N)OCC[NH] + [H], 100.1

CC(=N)OCCO

C-C: [CH3] + N=[C]OCCO, 96.4
C-O: C[C]=N + [O]CCO, 99.2
C-O: CC(=N)[O] + [CH2]CO, 82.3
C-C: [CH2]OC(C)=N + [CH2]O, 88.3
C-O: [CH2]COC(C)=N + [OH], 96.7
C-H: [CH2]C(=N)OCCO + [H], 96.7
N-H: CC(=[N])OCCO + [H], 99.4
C-H: CC(=N)O[CH]CO + [H], 99.7
C-H: CC(=N)OC[CH]O + [H], 90.7
O-H: CC(=N)OCC[O] + [H], 107.6